Calculated conformers (gas phase, atoms numbered as in the SMILES, hydrogens last, ±0.4 kJ/mol)

N#C[C@@H]1[C@H]2CC[C@@H]2OC[C@H]1S:

{"conformer": "1", "shape": "C9-C10-S11-H22 -171°; C2 on C3 equatorial; C5 on C4 equatorial; C6 on C7 equatorial; S11 on C10 equatorial", "energy_above_the_lowest_kj_per_mol": 0.00}
{"conformer": "2", "shape": "C9-C10-S11-H22 62°; C2 on C3 equatorial; C5 on C4 equatorial; C6 on C7 equatorial; S11 on C10 equatorial", "energy_above_the_lowest_kj_per_mol": 0.97}
{"conformer": "3", "shape": "C9-C10-S11-H22 -70°; C2 on C3 equatorial; C5 on C4 equatorial; C6 on C7 equatorial; S11 on C10 equatorial", "energy_above_the_lowest_kj_per_mol": 4.23}

N#C[C@@H]1[C@@H]2CC[C@@H](C(=O)Nc3ccc4sc(/C=N/O)nc4n3)[C@H]12:

{"conformer": "1", "shape": "C6-C7-C8-O9 83°; C7-C8-N10-C11 174°; C8-N10-C11-C12 2°; S15-C16-C17-N18 -1°; C17-N18-O19-H35 180°", "energy_above_the_lowest_kj_per_mol": 0.00}
{"conformer": "2", "shape": "C6-C7-C8-O9 36°; C7-C8-N10-C11 -177°; C8-N10-C11-C12 1°; S15-C16-C17-N18 0°; C17-N18-O19-H35 -180°", "energy_above_the_lowest_kj_per_mol": 0.75}
{"conformer": "3", "shape": "C6-C7-C8-O9 93°; C7-C8-N10-C11 174°; C8-N10-C11-C12 1°; S15-C16-C17-N18 1°; C17-N18-O19-H35 -180°", "energy_above_the_lowest_kj_per_mol": 8.18}
{"conformer": "4", "shape": "C6-C7-C8-O9 89°; C7-C8-N10-C11 176°; C8-N10-C11-C12 2°; S15-C16-C17-N18 0°; C17-N18-O19-H35 -180°", "energy_above_the_lowest_kj_per_mol": 8.18}